Reaction enthalpies from bond strengths, computed (gas phase, 298.15 K, bond dissociation enthalpies in kJ/mol, ±2 kJ/mol)

CS(=O)(=O)C1CC(c2ccccc2)OC1=O + F (hydrogen fluoride) → CS(=O)(=O)C1CC(F)OC1=O + c1ccccc1 (benzene); broken C-C in CS(=O)(=O)C1CC(c2ccccc2)OC1=O 432.0, F-H in F (hydrogen fluoride) 570.3; formed C-F in CS(=O)(=O)C1CC(F)OC1=O 492.7, C-H in c1ccccc1 (benzene) 471.0; ΔH 1002.3 - 963.7 = 38.6 kJ/mol

CS(=O)(=O)C1CCC(=O)O1 + ClCl (chlorine) → CS(=O)(=O)C1CC(Cl)C(=O)O1 + Cl (hydrogen chloride); broken C-H in CS(=O)(=O)C1CCC(=O)O1 400.7, Cl-Cl in ClCl (chlorine) 242.0; formed C-Cl in CS(=O)(=O)C1CC(Cl)C(=O)O1 313.8, H-Cl in Cl (hydrogen chloride) 431.1; ΔH 642.7 - 744.9 = -102.2 kJ/mol

CSC1CC(Br)C(=O)O1 + N (ammonia) → NBr + CSC1CCC(=O)O1; broken Br-C in CSC1CC(Br)C(=O)O1 258.4, N-H in N (ammonia) 448.6; formed Br-N in NBr 217.8, C-H in CSC1CCC(=O)O1 399.1; ΔH 707.0 - 616.9 = 90.1 kJ/mol

CSC1CC(C(=O)O)C(=O)O1 + OO (hydrogen peroxide) → CSC1CC(O)C(=O)O1 + O=C(O)O; broken C-C in CSC1CC(C(=O)O)C(=O)O1 359.5, O-O in OO (hydrogen peroxide) 209.5; formed C-O in CSC1CC(O)C(=O)O1 374.9, C-O in O=C(O)O 465.2; ΔH 569.0 - 840.1 = -271.1 kJ/mol

CSC1CC(C(=O)O)OC1=O + [H][H] (hydrogen) → O (water) + CSC1CC(C=O)OC1=O; broken O-C in CSC1CC(C(=O)O)OC1=O 455.6, H-H in [H][H] (hydrogen) 435.4; formed O-H in O (water) 496.4, C-H in CSC1CC(C=O)OC1=O 381.9; ΔH 891.0 - 878.3 = 12.7 kJ/mol

CSC1CC(C(C)(C)C)C(=O)O1 + [H][H] (hydrogen) → CSC1CCC(=O)O1 + CC(C)C (isobutane); broken C-C in CSC1CC(C(C)(C)C)C(=O)O1 342.3, H-H in [H][H] (hydrogen) 435.4; formed C-H in CSC1CCC(=O)O1 399.1, C-H in CC(C)C (isobutane) 404.9; ΔH 777.7 - 804.0 = -26.3 kJ/mol